# Bond dissociation enthalpy by substituent (calculated, isolated molecules, 298.15 K, ±2 kJ/mol)

substituent	molecule	product	bond dissociation enthalpy (kJ/mol)
vinyl	C=CC1CCN(S)C(=O)C1	C=C[C]1CCN(S)C(=O)C1 + [H]	351
formyl	O=CC1CCN(S)C(=O)C1	O=C[C]1CCN(S)C(=O)C1 + [H]	365
ethynyl	C#CC1CCN(S)C(=O)C1	C#C[C]1CCN(S)C(=O)C1 + [H]	365
phenyl	O=C1CC(c2ccccc2)CCN1S	O=C1C[C](c2ccccc2)CCN1S + [H]	368
acetyl	CC(=O)C1CCN(S)C(=O)C1	CC(=O)[C]1CCN(S)C(=O)C1 + [H]	372
cyano	N#CC1CCN(S)C(=O)C1	N#C[C]1CCN(S)C(=O)C1 + [H]	379
carboxy	O=C(O)C1CCN(S)C(=O)C1	O=C(O)[C]1CCN(S)C(=O)C1 + [H]	380
methoxycarbonyl	COC(=O)C1CCN(S)C(=O)C1	COC(=O)[C]1CCN(S)C(=O)C1 + [H]	381
amino	NC1CCN(S)C(=O)C1	N[C]1CCN(S)C(=O)C1 + [H]	382
dimethylamino	CN(C)C1CCN(S)C(=O)C1	CN(C)[C]1CCN(S)C(=O)C1 + [H]	384
methylthio	CSC1CCN(S)C(=O)C1	CS[C]1CCN(S)C(=O)C1 + [H]	386
carbamoyl	NC(=O)C1CCN(S)C(=O)C1	NC(=O)[C]1CCN(S)C(=O)C1 + [H]	386
mercapto	O=C1CC(S)CCN1S	O=C1C[C](S)CCN1S + [H]	391
nitro	O=C1CC([N+](=O)[O-])CCN1S	O=C1C[C]([N+](=O)[O-])CCN1S + [H]	392
hydroxy	O=C1CC(O)CCN1S	O=C1C[C](O)CCN1S + [H]	396
acetamido	CC(=O)NC1CCN(S)C(=O)C1	CC(=O)N[C]1CCN(S)C(=O)C1 + [H]	398
methoxy	COC1CCN(S)C(=O)C1	CO[C]1CCN(S)C(=O)C1 + [H]	400
cyclopropyl	O=C1CC(C2CC2)CCN1S	O=C1C[C](C2CC2)CCN1S + [H]	403
chloro	O=C1CC(Cl)CCN1S	O=C1C[C](Cl)CCN1S + [H]	405
isopropyl	CC(C)C1CCN(S)C(=O)C1	CC(C)[C]1CCN(S)C(=O)C1 + [H]	407
tert-butyl	CC(C)(C)C1CCN(S)C(=O)C1	CC(C)(C)[C]1CCN(S)C(=O)C1 + [H]	407
methyl	CC1CCN(S)C(=O)C1	C[C]1CCN(S)C(=O)C1 + [H]	407
benzyl	O=C1CC(Cc2ccccc2)CCN1S	O=C1C[C](Cc2ccccc2)CCN1S + [H]	408
bromo	O=C1CC(Br)CCN1S	O=C1C[C](Br)CCN1S + [H]	409
ethyl	CCC1CCN(S)C(=O)C1	CC[C]1CCN(S)C(=O)C1 + [H]	409
aminomethyl	NCC1CCN(S)C(=O)C1	NC[C]1CCN(S)C(=O)C1 + [H]	409
methylsulfonyl	CS(=O)(=O)C1CCN(S)C(=O)C1	CS(=O)(=O)[C]1CCN(S)C(=O)C1 + [H]	410
hydroxymethyl	O=C1CC(CO)CCN1S	O=C1C[C](CO)CCN1S + [H]	411
trifluoromethyl	O=C1CC(C(F)(F)F)CCN1S	O=C1C[C](C(F)(F)F)CCN1S + [H]	415
H	O=C1CCCCN1S	O=C1C[CH]CCN1S + [H]	415
fluoro	O=C1CC(F)CCN1S	O=C1C[C](F)CCN1S + [H]	416
acetoxy	CC(=O)OC1CCN(S)C(=O)C1	CC(=O)O[C]1CCN(S)C(=O)C1 + [H]	418

substituent	molecule	product	bond dissociation enthalpy (kJ/mol)
phenyl	CC(C)(C)CCc1ccccc1	CC(C)(C)C[CH]c1ccccc1 + [H]	364
mercapto	CC(C)(C)CCS	CC(C)(C)C[CH]S + [H]	389
chloro	CC(C)(C)CCCl	CC(C)(C)C[CH]Cl + [H]	404
acetoxy	CC(=O)OCCC(C)(C)C	CC(=O)O[CH]CC(C)(C)C + [H]	404
methylsulfinyl	CS(=O)CCC(C)(C)C	CS(=O)[CH]CC(C)(C)C + [H]	406
2-oxopropyl	CC(=O)CCCC(C)(C)C	CC(=O)C[CH]CC(C)(C)C + [H]	410
benzyl	CC(C)(C)CCCc1ccccc1	CC(C)(C)C[CH]Cc1ccccc1 + [H]	411
ethyl	CCCCC(C)(C)C	CC[CH]CC(C)(C)C + [H]	411
allyl	C=CCCCC(C)(C)C	C=CC[CH]CC(C)(C)C + [H]	412
aminomethyl	CC(C)(C)CCCN	CC(C)(C)C[CH]CN + [H]	413
H	CCC(C)(C)C	[CH2]CC(C)(C)C + [H]	421